(CdS)2 clusters by shape (from a machine-learned potential, ±0.4 kcal/mol), computed

shape: chain, flat ring
neighbours per atom: 1.5, 2.0
length × width × height (Å): 5.5 × 2.1 × 0.0, 3.3 × 2.3 × 0.0
energy above the lowest (kcal/mol): 21.2, 0.0

Lowest (Å):
Cd 1.554 -0.236 -0.226
Cd -1.139 -0.587 0.186
S 0.137 1.315 0.993
S 0.278 -2.138 -1.034

* * *

(KF)6 clusters by shape (machine-learned potential, ±0.4 kcal/mol)

shape                     neighbours per atom  length × width × height (Å)  energy above the lowest (kcal/mol)
flat ring                 2.0                  9.0 × 8.9 × 0.1              54.6
six-sided drum            3.0                  5.0 × 4.3 × 2.6              5.0
block of 2 × 2 × 3 atoms  3.3                  5.0 × 2.7 × 2.6              0.0
flat sheet                2.7                  12.2 × 2.7 × 0.0             32.6

Lowest (Å):
F 0.099 0.720 2.884
F 1.660 -0.039 -0.151
K 1.818 -2.057 -1.607
F -1.830 -0.658 0.316
K 0.306 -1.416 1.603
K -1.657 -2.674 -1.142
K -1.985 1.361 1.773
K -0.478 0.718 -1.437
F -0.268 -1.418 -2.717
F 0.428 -3.306 -0.026
K 1.490 1.974 1.308
F -0.594 2.609 0.192

* * *

Lowest clusters found of 8 units (errors not measured)

- CsCl: lowest cluster block of 2 × 2 × 4 atoms, binding energy per unit, from single units 1.47 eV
- AlP: lowest cluster hollow cage, binding energy per unit, from single units 4.58 eV
- ZnO: lowest cluster hollow cage, binding energy per unit, from single units 4.30 eV
- CaS: lowest cluster block of 2 × 2 × 4 atoms, binding energy per unit, from single units 4.42 eV
- NaCl: lowest cluster block of 2 × 2 × 4 atoms, binding energy per unit, from single units 1.76 eV
- CdSe: lowest cluster hollow cage, binding energy per unit, from single units 3.26 eV
- BN: lowest cluster flat ring, binding energy per unit, from single units 6.92 eV
- ZnSe: lowest cluster hollow cage, binding energy per unit, from single units 3.51 eV
- KF: lowest cluster block of 2 × 2 × 4 atoms, binding energy per unit, from single units 1.84 eV
- NaF: lowest cluster block of 2 × 2 × 4 atoms, binding energy per unit, from single units 2.18 eV
- CdS: lowest cluster hollow cage, binding energy per unit, from single units 3.42 eV
- ZnS: lowest cluster hollow cage, binding energy per unit, from single units 3.75 eV
- NaBr: lowest cluster block of 2 × 2 × 4 atoms, binding energy per unit, from single units 1.65 eV
- AgBr: lowest cluster hollow cage, binding energy per unit, from single units 1.76 eV
- RbCl: lowest cluster block of 2 × 2 × 4 atoms, binding energy per unit, from single units 1.57 eV
- KI: lowest cluster block of 2 × 2 × 4 atoms, binding energy per unit, from single units 1.48 eV
- LiF: lowest cluster hollow cage, binding energy per unit, from single units 2.22 eV
- AgI: lowest cluster hollow cage, binding energy per unit, from single units 1.78 eV
- CsF: lowest cluster block of 2 × 2 × 4 atoms, binding energy per unit, from single units 1.48 eV
- CdO: lowest cluster stack of 2 rings of 8 atoms, binding energy per unit, from single units 3.65 eV
- BaO: lowest cluster block of 2 × 2 × 4 atoms, binding energy per unit, from single units 3.24 eV
- BeS: lowest cluster hollow cage, binding energy per unit, from single units 4.58 eV
- KCl: lowest cluster block of 2 × 2 × 4 atoms, binding energy per unit, from single units 1.65 eV
- NaI: lowest cluster block of 2 × 2 × 4 atoms, binding energy per unit, from single units 1.50 eV
- LiBr: lowest cluster block of 2 × 2 × 4 atoms, binding energy per unit, from single units 1.65 eV
- MgS: lowest cluster hollow cage, binding energy per unit, from single units 4.33 eV
- CaO: lowest cluster block of 2 × 2 × 4 atoms, binding energy per unit, from single units 4.82 eV
- SrO: lowest cluster block of 2 × 2 × 4 atoms, binding energy per unit, from single units 4.40 eV
- RbF: lowest cluster block of 2 × 2 × 4 atoms, binding energy per unit, from single units 1.70 eV
- KBr: lowest cluster block of 2 × 2 × 4 atoms, binding energy per unit, from single units 1.58 eV
- CsI: lowest cluster block of 2 × 2 × 4 atoms, binding energy per unit, from single units 1.38 eV
- AlN: lowest cluster hollow cage, binding energy per unit, from single units 6.09 eV
- BeO: lowest cluster hollow cage, binding energy per unit, from single units 6.00 eV
- MgO: lowest cluster hollow cage, binding energy per unit, from single units 5.50 eV
- LiCl: lowest cluster block of 2 × 2 × 4 atoms, binding energy per unit, from single units 1.76 eV
- CdTe: lowest cluster hollow cage, binding energy per unit, from single units 2.95 eV